# Conformers, calculated (gas phase, atoms numbered as in the SMILES, hydrogens last, ±0.1 kcal/mol)

## O=C(O)[C@H]1CCCC[C@H]1[N+](=O)[O-]

| conformer | shape | ΔE (kcal/mol) |
| --- | --- | --- |
| 1 | O1-C2-O3-H13 -2°; O1-C2-C4-C5 18°; C8-C9-N10-O11 -51°; C2 on C4 equatorial; N10 on C9 axial | 0.00 |
| 2 | O1-C2-O3-H13 -1°; O1-C2-C4-C5 -112°; C8-C9-N10-O11 -26°; C2 on C4 axial; N10 on C9 equatorial | 0.44 |
| 3 | O1-C2-O3-H13 1°; O1-C2-C4-C5 32°; C8-C9-N10-O11 175°; C2 on C4 axial; N10 on C9 equatorial | 1.50 |
| 4 | O1-C2-O3-H13 -4°; O1-C2-C4-C5 -34°; C8-C9-N10-O11 -154°; C2 on C4 axial; N10 on C9 equatorial | 1.76 |
| 5 | O1-C2-O3-H13 3°; O1-C2-C4-C5 124°; C8-C9-N10-O11 -134°; C2 on C4 axial; N10 on C9 equatorial | 3.54 |

## CC#CC/C(O)=C/C1CCC1

| conformer | shape | ΔE (kcal/mol) |
| --- | --- | --- |
| 1 | C3-C4-C5-O6 46°; C4-C5-O6-H17 -24°; C5-C7-C8-C9 123° | 0.00 |
| 2 | C3-C4-C5-O6 -46°; C4-C5-O6-H17 25°; C5-C7-C8-C9 -123° | 0.03 |
| 3 | C3-C4-C5-O6 -180°; C4-C5-O6-H17 177°; C5-C7-C8-C9 179° | 0.73 |
| 4 | C3-C4-C5-O6 -45°; C4-C5-O6-H17 23°; C5-C7-C8-C9 63° | 1.27 |
| 5 | C3-C4-C5-O6 179°; C4-C5-O6-H17 -179°; C5-C7-C8-C9 -176° | 1.48 |

## CC[C@H]1C(=O)NC(=O)[C@@H]1C(=O)O

| conformer | shape | ΔE (kcal/mol) |
| --- | --- | --- |
| 1 | C1-C2-C3-C4 176°; C7-C9-C10-O11 -142°; C9-C10-O12-H21 -12°; hydrogen bond O12-H···O8 1.87 Å | 0.00 |
| 2 | C1-C2-C3-C4 72°; C7-C9-C10-O11 -145°; C9-C10-O12-H21 -11°; hydrogen bond O12-H···O8 1.86 Å | 0.64 |
| 3 | C1-C2-C3-C4 174°; C7-C9-C10-O11 123°; C9-C10-O12-H21 179° | 1.61 |
| 4 | C1-C2-C3-C4 -56°; C7-C9-C10-O11 129°; C9-C10-O12-H21 -180° | 2.13 |
| 5 | C1-C2-C3-C4 69°; C7-C9-C10-O11 128°; C9-C10-O12-H21 -180° | 2.77 |

## CS(=O)(=O)c1nc2c(o1)C[C@H](C=O)[C@H]2S(N)(=O)=O

| conformer | shape | ΔE (kcal/mol) |
| --- | --- | --- |
| 1 | C1-S2-C5-N6 -22°; C10-C11-C12-O13 -121°; C11-C14-S15-N16 172°; C14-S15-N16-H27 71° | 0.00 |
| 2 | C1-S2-C5-N6 -9°; C10-C11-C12-O13 4°; C11-C14-S15-N16 177°; C14-S15-N16-H27 -104° | 0.22 |
| 3 | C1-S2-C5-N6 6°; C10-C11-C12-O13 5°; C11-C14-S15-N16 177°; C14-S15-N16-H27 -105° | 0.28 |
| 4 | C1-S2-C5-N6 -27°; C10-C11-C12-O13 -122°; C11-C14-S15-N16 176°; C14-S15-N16-H27 -106° | 0.32 |
| 5 | C1-S2-C5-N6 5°; C10-C11-C12-O13 -127°; C11-C14-S15-N16 -68°; C14-S15-N16-H27 -105° | 1.38 |